**Enthalpies of isomers of C5H2BrF3N2, computed (isolated molecules, 298.15 K, from a machine-learned potential, ±0.5 kcal/mol)**

{"isomer": "FC(F)(F)c1cnc(Br)nc1", "enthalpy_above_the_lowest_of_these_kcal_per_mol": 0.0}
{"isomer": "FC(F)(F)c1ncc(Br)cn1", "enthalpy_above_the_lowest_of_these_kcal_per_mol": 1.8}
{"isomer": "FC(F)(F)c1cnc(Br)cn1", "enthalpy_above_the_lowest_of_these_kcal_per_mol": 3.2}
{"isomer": "FC(F)(F)c1cnnc(Br)c1", "enthalpy_above_the_lowest_of_these_kcal_per_mol": 22.4}
{"isomer": "FC(F)(F)c1ccc(Br)nn1", "enthalpy_above_the_lowest_of_these_kcal_per_mol": 22.5}